Enthalpies of isomers, calculated (gas phase, 298.15 K)

C7H12N2O2 (±0.2 kcal/mol):

isomer: enthalpy above the lowest of these (kcal/mol)
- CC(=O)N/C=C\CNC(C)=O: 0.0
- CC(=O)N/C=C/CNC(C)=O: 5.2

C13H15N3O3S (±0.3 kcal/mol):

- Cc1ccc2c(NN/C=N\O)cc(S(C)(=O)=O)cc2c1: 0.0
- Cc1ccc2c(NN/C=N/O)cc(S(C)(=O)=O)cc2c1: 3.0

C7H13NO (±0.19 kcal/mol):

- C/N=C(/COC)C1CC1: 0.0
- C/N=C(\COC)C1CC1: 0.1

C12H25NO2Si (±0.7 kcal/mol):

- CC(C)[C@H]1CN[C@H]([Si](C)(C)C)[C@H](C(=O)O)C1: 0.0
- CCO[C@H]1C[C@H]2[C@@H](N)[C@@]2(OC)[C@@H]1[Si](C)(C)C: 55.9
- CC(C)[C@H]1C[C@@H]([N+](=O)[O-])CC[C@@H]1[Si](C)(C)C: 64.9

C5H7BrN2O3 (±0.2 kcal/mol):

- CC(=O)NCC(=O)O/N=C\Br: 0.0
- CC(=O)NCC(=O)O/N=C/Br: 2.3

C3H5BN4O2 (±0.5 kcal/mol):

- OB(O)Nc1cnnnc1: 0.0
- Nc1cc(B(O)O)nnn1: 6.5
- C=COB(O)c1nnn[nH]1: 23.8

C19H23BrN2 (±0.3 kcal/mol):

- C[C@H](c1ncnc2ccccc12)[C@H]1CC[C@H](Br)[C@H]2CCC[C@@H]21: 0.0
- C[C@H](c1ncnc2ccccc12)[C@H]1CC[C@H](Br)[C@H]2CCC[C@H]21: 0.1
- C[C@H](c1ncnc2ccccc12)[C@H]1CC[C@@H](Br)[C@H]2CCC[C@H]21: 2.3
- C[C@H](c1ncnc2ccccc12)[C@H]1CC[C@H](Br)[C@@H]2CCC[C@H]12: 4.5

C4H10BrNSi (±0.3 kcal/mol):

- CN(/C=C/[SiH3])CBr: 0.0
- CN(/C=C/Br)C[SiH3]: 13.7